Distorted molecules, calculated positions (Å) and forces (eV/Å, ±0.009). Atoms in the order of the SMILES, hydrogens last

COC(CP(C)C)(OC)C(F)(F)F

Energy above the relaxed shape: 10.742 eV

atom x y z Fx Fy Fz
C1 -0.627 0.589 2.731 1.774 2.259 -2.381
O2 -0.415 0.589 1.299 1.440 -0.986 -1.683
C3 -0.852 -0.528 0.508 -0.314 0.371 3.408
C4 -0.197 -0.494 -0.855 -2.002 14.841 5.425
P5 1.378 0.446 -0.960 0.832 -1.687 -3.230
C6 1.398 0.439 -2.930 13.220 -7.118 6.218
C7 1.045 2.166 -1.103 -2.935 1.722 3.553
O8 -0.379 -1.844 1.239 -3.161 4.063 -3.670
C9 0.981 -1.975 0.963 -2.985 0.299 15.388
C10 -2.616 -0.480 0.512 11.991 1.437 2.948
F11 -2.753 0.856 0.334 -2.935 -1.562 -1.218
F12 -2.632 -1.505 -0.232 -4.856 -2.003 -4.151
F13 -2.867 -0.849 1.721 -2.795 0.243 1.635
H14 0.145 1.229 3.177 0.149 -0.220 -0.351
H15 -0.485 -0.368 3.078 -0.803 -2.084 1.199
H16 -1.478 1.185 2.710 -2.244 0.027 1.651
H17 -0.336 -1.227 -1.300 -0.828 -12.931 -6.847
H18 -1.017 0.102 -1.587 1.822 -0.512 1.837
H19 0.635 0.580 -3.386 -9.189 3.011 -5.595
H20 1.630 -0.738 -3.200 -0.804 2.163 0.646
H21 2.490 0.721 -3.239 -2.507 0.677 0.141
H22 0.721 2.405 0.052 1.124 0.281 -2.605
H23 -0.007 2.345 -1.652 2.867 0.185 0.470
H24 2.087 2.578 -1.361 -2.161 0.095 0.001
H25 1.570 -1.244 1.650 -0.656 -0.689 -1.907
H26 0.867 -2.867 1.805 2.297 0.884 -2.124
H27 1.413 -2.270 0.215 3.661 -2.765 -8.757

O=CC[C@@H](C[C@H]1CO1)c1ccc([N+](=O)[O-])cc1

Energy above the relaxed shape: 2.788 eV

atom x y z Fx Fy Fz
O1 -1.415 -1.312 -3.610 -3.922 0.308 6.441
C2 -2.161 -1.277 -2.462 2.759 -0.529 -6.058
C3 -1.642 -1.080 -1.067 -0.620 5.499 -3.302
C4 -0.231 -0.654 -1.148 3.169 0.253 3.712
C5 0.112 0.769 -1.741 -0.587 -4.118 -2.446
C6 -0.568 1.868 -1.116 -1.467 1.459 -1.842
C7 -1.094 2.973 -1.964 1.369 1.378 1.908
O8 -1.963 2.023 -1.471 -0.885 -1.169 -0.190
C9 0.456 -0.680 0.361 -2.623 -0.141 -4.563
C10 1.745 -1.050 0.462 3.038 -0.186 1.687
C11 2.342 -0.992 1.789 3.286 -2.700 -5.469
C12 1.585 -0.682 2.795 -2.439 1.793 3.496
N13 2.175 -0.618 4.106 3.156 -1.165 3.290
O14 3.399 -0.979 4.286 -2.669 0.829 -1.314
O15 1.502 -0.292 5.088 -0.183 0.075 -1.227
C16 0.254 -0.269 2.719 0.866 -1.318 -4.671
C17 -0.332 -0.317 1.407 0.577 1.005 4.212
H18 -3.244 -1.490 -2.557 0.477 0.139 -0.158
H19 -1.905 -1.923 -0.606 -0.548 -3.237 2.477
H20 -2.220 -0.172 -0.673 0.216 -1.491 -0.292
H21 0.347 -1.409 -1.654 0.191 -0.053 -0.603
H22 1.185 0.826 -1.692 0.456 0.355 0.073
H23 -0.164 0.540 -2.842 0.343 1.340 1.462
H24 -0.419 2.078 -0.114 0.514 0.311 1.785
H25 -0.784 3.006 -2.986 -0.358 -0.183 -0.626
H26 -1.174 3.930 -1.421 0.000 -0.265 -0.720
H27 2.388 -1.328 -0.414 -0.882 0.265 0.966
H28 3.392 -1.392 1.920 -1.417 0.897 0.007
H29 -0.237 0.017 3.552 -1.597 0.889 2.450
H30 -1.334 0.071 1.356 -0.217 -0.241 -0.485